Calculated effects of one substituent (isolated molecules, 298.15 K, from a machine-learned potential, ±0.5 kcal/mol)

Bond dissociation enthalpy

| substituent | molecule | product | bond dissociation enthalpy (kcal/mol) |
| --- | --- | --- | --- |
| vinyl | C=CCC#CCc1ccccc1 | C=C[CH]C#CCc1ccccc1 + [H] | 78.5 |
| phenyl | C(#CCc1ccccc1)Cc1ccccc1 | C(#CCc1ccccc1)[CH]c1ccccc1 + [H] | 79.0 |
| ethynyl | C#CCC#CCc1ccccc1 | C#C[CH]C#CCc1ccccc1 + [H] | 80.3 |
| dimethylamino | CN(C)CC#CCc1ccccc1 | CN(C)[CH]C#CCc1ccccc1 + [H] | 81.6 |
| formyl | O=CCC#CCc1ccccc1 | O=C[CH]C#CCc1ccccc1 + [H] | 81.8 |
| amino | NCC#CCc1ccccc1 | N[CH]C#CCc1ccccc1 + [H] | 81.9 |
| acetamido | CC(=O)NCC#CCc1ccccc1 | CC(=O)N[CH]C#CCc1ccccc1 + [H] | 82.4 |
| cyano | N#CCC#CCc1ccccc1 | N#C[CH]C#CCc1ccccc1 + [H] | 83.0 |
| carboxy | O=C(O)CC#CCc1ccccc1 | O=C(O)[CH]C#CCc1ccccc1 + [H] | 83.0 |
| mercapto | SCC#CCc1ccccc1 | S[CH]C#CCc1ccccc1 + [H] | 83.5 |
| hydroxy | OCC#CCc1ccccc1 | O[CH]C#CCc1ccccc1 + [H] | 83.6 |
| methylthio | CSCC#CCc1ccccc1 | CS[CH]C#CCc1ccccc1 + [H] | 83.8 |
| methoxy | COCC#CCc1ccccc1 | CO[CH]C#CCc1ccccc1 + [H] | 83.9 |
| methoxycarbonyl | COC(=O)CC#CCc1ccccc1 | COC(=O)[CH]C#CCc1ccccc1 + [H] | 84.4 |
| acetyl | CC(=O)CC#CCc1ccccc1 | CC(=O)[CH]C#CCc1ccccc1 + [H] | 85.2 |
| carbamoyl | NC(=O)CC#CCc1ccccc1 | NC(=O)[CH]C#CCc1ccccc1 + [H] | 85.9 |
| cyclopropyl | C(#CCC1CC1)Cc1ccccc1 | C(#CCc1ccccc1)[CH]C1CC1 + [H] | 86.0 |
| nitro | O=[N+]([O-])CC#CCc1ccccc1 | O=[N+]([O-])[CH]C#CCc1ccccc1 + [H] | 86.4 |
| benzyl | C(#CCc1ccccc1)CCc1ccccc1 | C(#CCc1ccccc1)[CH]Cc1ccccc1 + [H] | 86.8 |
| chloro | ClCC#CCc1ccccc1 | Cl[CH]C#CCc1ccccc1 + [H] | 86.9 |
| bromo | BrCC#CCc1ccccc1 | Br[CH]C#CCc1ccccc1 + [H] | 88.0 |
| ethyl | CCCC#CCc1ccccc1 | CC[CH]C#CCc1ccccc1 + [H] | 88.0 |
| methyl | CCC#CCc1ccccc1 | C[CH]C#CCc1ccccc1 + [H] | 88.2 |
| fluoro | FCC#CCc1ccccc1 | F[CH]C#CCc1ccccc1 + [H] | 88.4 |
| acetoxy | CC(=O)OCC#CCc1ccccc1 | CC(=O)O[CH]C#CCc1ccccc1 + [H] | 88.6 |
| isopropyl | CC(C)CC#CCc1ccccc1 | CC(C)[CH]C#CCc1ccccc1 + [H] | 89.5 |
| hydroxymethyl | OCCC#CCc1ccccc1 | OC[CH]C#CCc1ccccc1 + [H] | 89.6 |
| tert-butyl | CC(C)(C)CC#CCc1ccccc1 | CC(C)(C)[CH]C#CCc1ccccc1 + [H] | 89.7 |
| aminomethyl | NCCC#CCc1ccccc1 | NC[CH]C#CCc1ccccc1 + [H] | 89.9 |
| H | CC#CCc1ccccc1 | [CH2]C#CCc1ccccc1 + [H] | 90.3 |
| methylsulfonyl | CS(=O)(=O)CC#CCc1ccccc1 | CS(=O)(=O)[CH]C#CCc1ccccc1 + [H] | 90.7 |
| trifluoromethyl | FC(F)(F)CC#CCc1ccccc1 | FC(F)(F)[CH]C#CCc1ccccc1 + [H] | 91.3 |

Deprotonation enthalpy

| substituent | molecule | product | deprotonation enthalpy (kcal/mol) |
| --- | --- | --- | --- |
| methylsulfonyl | CS(=O)(=O)NC(=S)NC=O | CS(=O)(=O)[N-]C(=S)NC=O | 313.9 |
| formyl | O=CNC(=S)NC=O | O=C[N-]C(=S)NC=O | 323.7 |
| 2-furyl | O=CNC(=S)Nc1ccco1 | O=CNC(=S)[N-]c1ccco1 | 324.8 |
| fluoromethyl | O=CNC(=S)NCF | O=CNC(=S)[N-]CF | 328.5 |
| 2-hydroxyethyl | O=CNC(=S)NCCO | O=CNC(=S)[N-]CCO | 330.2 |
| H | NC(=S)NC=O | [NH-]C(=S)NC=O | 335.7 |

| substituent | molecule | product | deprotonation enthalpy (kcal/mol) |
| --- | --- | --- | --- |
| carboxy | C=CCC(=O)CC(=O)O | C=CCC(=O)[CH-]C(=O)O | 328.0 |
| nitro | C=CCC(=O)C[N+](=O)[O-] | C=CCC(=O)[CH-][N+](=O)[O-] | 329.1 |
| formyl | C=CCC(=O)CC=O | C=CCC(=O)[CH-]C=O | 333.9 |
| cyano | C=CCC(=O)CC#N | C=CCC(=O)[CH-]C#N | 334.8 |
| methylsulfonyl | C=CCC(=O)CS(C)(=O)=O | C=CCC(=O)[CH-]S(C)(=O)=O | 337.7 |
| carbamoyl | C=CCC(=O)CC(N)=O | C=CCC(=O)[CH-]C(N)=O | 337.8 |
| acetyl | C=CCC(=O)CC(C)=O | C=CCC(=O)[CH-]C(C)=O | 338.4 |
| methoxycarbonyl | C=CCC(=O)CC(=O)OC | C=CCC(=O)[CH-]C(=O)OC | 340.3 |
| trifluoromethyl | C=CCC(=O)CC(F)(F)F | C=CCC(=O)[CH-]C(F)(F)F | 345.8 |
| ethynyl | C#CCC(=O)CC=C | C#C[CH-]C(=O)CC=C | 346.5 |
| phenyl | C=CCC(=O)Cc1ccccc1 | C=CCC(=O)[CH-]c1ccccc1 | 347.0 |
| acetamido | C=CCC(=O)CNC(C)=O | C=CCC(=O)[CH-]NC(C)=O | 350.0 |
| dimethylphosphino | C=CCC(=O)CP(C)C | C=CCC(=O)[CH-]P(C)C | 352.2 |
| mercapto | C=CCC(=O)CS | C=CCC(=O)[CH-]S | 352.7 |
| methylthio | C=CCC(=O)CSC | C=CCC(=O)[CH-]SC | 353.4 |
| bromo | C=CCC(=O)CBr | C=CCC(=O)[CH-]Br | 354.5 |
| chloro | C=CCC(=O)CCl | C=CCC(=O)[CH-]Cl | 355.1 |
| hydroxymethyl | C=CCC(=O)CCO | C=CCC(=O)[CH-]CO | 355.2 |
| acetoxy | C=CCC(=O)COC(C)=O | C=CCC(=O)[CH-]OC(C)=O | 356.7 |
| benzyl | C=CCC(=O)CCc1ccccc1 | C=CCC(=O)[CH-]Cc1ccccc1 | 357.8 |
| hydroxy | C=CCC(=O)CO | C=CCC(=O)[CH-]O | 358.9 |
| tert-butyl | C=CCC(=O)CC(C)(C)C | C=CCC(=O)[CH-]C(C)(C)C | 360.2 |
| fluoro | C=CCC(=O)CF | C=CCC(=O)[CH-]F | 361.2 |
| cyclopropyl | C=CCC(=O)CC1CC1 | C=CCC(=O)[CH-]C1CC1 | 361.3 |
| dimethylamino | C=CCC(=O)CN(C)C | C=CCC(=O)[CH-]N(C)C | 361.4 |
| methoxy | C=CCC(=O)COC | C=CCC(=O)[CH-]OC | 361.6 |
| amino | C=CCC(=O)CN | C=CCC(=O)[CH-]N | 361.7 |
| isopropyl | C=CCC(=O)CC(C)C | C=CCC(=O)[CH-]C(C)C | 362.1 |
| aminomethyl | C=CCC(=O)CCN | C=CCC(=O)[CH-]CN | 362.4 |
| ethyl | C=CCC(=O)CCC | C=CCC(=O)[CH-]CC | 363.1 |
| methyl | C=CCC(=O)CC | C=CCC(=O)[CH-]C | 364.5 |
| H | C=CCC(C)=O | C=CCC([CH2-])=O | 365.0 |